Electron affinities of radicals, calculated (gas phase, 298.15 K, ±0.4 kcal/mol):

radical: anion; electron affinity (kcal/mol)
- O=C[CH]S: O=C[CH-]S; 40.6
- O=C[CH]c1ccco1: O=C[CH-]c1ccco1; 44.8
- O=CC[S]: O=CC[S-]; 58.9